Computed heats of reaction (gas phase, 298.15 K, ±0.02 eV):

reaction,ΔH (eV)
NCCN=CCBr + ammonia (N) -> NCC=NCCN + hydrogen bromide (Br),0.186
CC#CCC#N + chlorine (ClCl) -> N#CCC#CCCl + hydrogen chloride (Cl),-1.005
O=C(O)CC(=O)B(O)O + methanol (CO) -> COC(O)(CC(=O)O)B(O)O,-0.502
CC(=O)OC(=S)CCO + chlorine (ClCl) -> CC(=O)OC(=S)C(Cl)CO + hydrogen chloride (Cl),-1.151
Brc1cccnn1 + chlorine (ClCl) -> Clc1ccnnc1Br + hydrogen chloride (Cl),-1.150
CC#CO + methane (C) -> hydroxyacetylene (C#CO) + ethane (CC),0.240
[N-]=[N+]=CO + water (O) -> OCO + nitrogen (N#N),-3.082
O=C=C(S)CC(=O)O -> CC(S)=C=O + carbon dioxide (O=C=O),-0.316